**Calculated bond dissociation enthalpies of CC(C)(C)COO (gas phase, 298.15 K, some bonds left out, ±1.8 kJ/mol)**

bond: radicals formed | bond dissociation enthalpy (kJ/mol)
- O-O: CC(C)(C)C[O] + [OH] (hydroxyl radical) | 179
- C-O: [CH2]C(C)(C)C + [O]O | 295
- O-H: CC(C)(C)CO[O] + [H] (hydrogen atom) | 355
- C-C: [CH3] (methyl radical) + C[C](C)COO | 365
- C-H: [CH2]C(C)(C)COO + [H] (hydrogen atom) | 429